Computed deprotonation enthalpies of CC(CBr)C(N)=O (gas phase, 298.15 K, ±0.4 kcal/mol):

| ion formed | atom | deprotonation enthalpy (kcal/mol) |
| --- | --- | --- |
| CC(CBr)C([NH-])=O | N | 352.4 |